## Computed conformers (isolated molecules, atoms numbered as in the SMILES, hydrogens last, ±0.4 kJ/mol)

### O=C(Nc1ccccn1)c1cnncc1COc1nnno1

conformer: shape, relative energy (kJ/mol)
- 1: O1-C2-N3-C4 0°; C2-N3-C4-C5 -1°; O1-C2-C10-C11 138°; C14-C15-C16-O17 126°; C15-C16-O17-C18 150°, 0.0
- 2: O1-C2-N3-C4 -1°; C2-N3-C4-C5 -3°; O1-C2-C10-C11 149°; C14-C15-C16-O17 15°; C15-C16-O17-C18 -178°, 0.9
- 3: O1-C2-N3-C4 0°; C2-N3-C4-C5 -6°; O1-C2-C10-C11 -40°; C14-C15-C16-O17 -102°; C15-C16-O17-C18 83°, 5.1
- 4: O1-C2-N3-C4 -2°; C2-N3-C4-C5 -3°; O1-C2-C10-C11 149°; C14-C15-C16-O17 14°; C15-C16-O17-C18 -180°, 10.9
- 5: O1-C2-N3-C4 4°; C2-N3-C4-C5 2°; O1-C2-C10-C11 59°; C14-C15-C16-O17 -133°; C15-C16-O17-C18 72°, 11.7

### O=C(Nc1ccccn1)c1ncccn1

- 1: O1-C2-N3-C4 0°; C2-N3-C4-C5 0°; O1-C2-C10-N11 -180°, 0.0
- 2: O1-C2-N3-C4 0°; C2-N3-C4-C5 180°; O1-C2-C10-N11 -180°; hydrogen bond N3-H···N11 2.07 Å, 33.4

### O=C(Nc1cccn1C(F)(F)F)c1c[nH]cn1

- 1: O1-C2-N3-C4 1°; C2-N3-C4-C5 6°; C7-N8-C9-F10 138°; O1-C2-C13-C14 1°; hydrogen bond N3-H···N17 2.22 Å, 0.0
- 2: O1-C2-N3-C4 3°; C2-N3-C4-C5 111°; C7-N8-C9-F10 40°; O1-C2-C13-C14 1°, 8.6

### O=C(Nc1cccnc1)[C@@]1(C(F)F)C[C@H]2CCN[C@@H]2C1

- 1: O1-C2-N3-C4 0°; C2-N3-C4-C5 -2°; O1-C2-C10-C11 139°; C2-C10-C11-F12 64°, 0.0
- 2: O1-C2-N3-C4 -1°; C2-N3-C4-C5 1°; O1-C2-C10-C11 -125°; C2-C10-C11-F12 -71°, 0.9
- 3: O1-C2-N3-C4 1°; C2-N3-C4-C5 -179°; O1-C2-C10-C11 -141°; C2-C10-C11-F12 50°, 4.3
- 4: O1-C2-N3-C4 0°; C2-N3-C4-C5 -179°; O1-C2-C10-C11 140°; C2-C10-C11-F12 -54°, 4.8
- 5: O1-C2-N3-C4 1°; C2-N3-C4-C5 -1°; O1-C2-C10-C11 136°; C2-C10-C11-F12 -55°, 5.3